Computed reaction enthalpies from bond strengths (isolated molecules, 298.15 K, bond dissociation enthalpies in kcal/mol, ±0.6 kcal/mol):

CSc1ccnc([N+](=O)[O-])c1 + OO → O + CSc1cc(O)nc([N+](=O)[O-])c1; broken H-C in CSc1ccnc([N+](=O)[O-])c1 109.1, O-O in OO 50.1; formed H-O in O 118.6, C-O in CSc1cc(O)nc([N+](=O)[O-])c1 116.4; ΔH 159.2 - 235.0 = -75.8 kcal/mol

CC(C)(C)c1cnc(F)cn1 + [H][H] → CC(C)c1cnc(F)cn1 + C; broken C-C in CC(C)(C)c1cnc(F)cn1 76.2, H-H in [H][H] 104.1; formed C-H in CC(C)c1cnc(F)cn1 86.7, C-H in C 104.7; ΔH 180.3 - 191.4 = -11.1 kcal/mol

CC#CC=NOC(=O)COC(C)=O + O → CC#CC=NO + CC(=O)OCC(=O)O; broken N-O in CC#CC=NOC(=O)COC(C)=O 54.7, O-H in O 118.6; formed N-O in CC#CC=NO 64.0, O-H in CC(=O)OCC(=O)O 111.3; ΔH 173.3 - 175.3 = -2.0 kcal/mol